## Computed enthalpies of isomers of C7H9NOS (gas phase, 298.15 K, from a machine-learned potential, ±0.8 kJ/mol)

isomer	enthalpy above the lowest of these (kJ/mol)
CC#CCC(=O)/N=C/SC	0
CC#CCC(=O)/N=C\SC	16